Isomers (computed, isolated molecules, 298.15 K):

**C8H9BF2O3S (±1 kJ/mol)**

| isomer | relative enthalpy (kJ/mol) |
| --- | --- |
| CC(=O)[C@@]1(B(O)O)C[C@H]1C#CSC(F)F | 8.2 |
| CC(=O)[C@@]1(B(O)O)C[C@@H]1C#CSC(F)F | 0.0 |

**C5H7F3O2S2 (±2 kJ/mol)**

| isomer | relative enthalpy (kJ/mol) |
| --- | --- |
| CSCOC(=S)COC(F)(F)F | 112.4 |
| COC(=O)CSSCC(F)(F)F | 10.9 |
| CC(=O)OCSSCC(F)(F)F | 0.0 |

**C11H9NO (±1 kJ/mol)**

| isomer | relative enthalpy (kJ/mol) |
| --- | --- |
| N#Cc1cccc(/C=C\CC=O)c1 | 7.2 |
| N#Cc1cccc(/C=C/CC=O)c1 | 0.0 |

**C9H14N4OS (±1 kJ/mol)**

| isomer | relative enthalpy (kJ/mol) |
| --- | --- |
| CN(C)[C@@H]1CC[C@H]1C(=O)Nc1csnn1 | 5.1 |
| CN(C)[C@@H]1CC[C@@H]1C(=O)Nc1csnn1 | 0.0 |

**C11H14N2O5 (±1.2 kJ/mol)**

| isomer | relative enthalpy (kJ/mol) |
| --- | --- |
| C#C[C@@]1(O)CC[C@@H](C(=O)[N+](=O)[O-])C[C@@H]1NC(C)=O | 3.4 |
| C#C[C@@]1(O)CC[C@H](C(=O)[N+](=O)[O-])C[C@@H]1NC(C)=O | 1.8 |
| C#C[C@@]1(O)CC[C@H](C(=O)[N+](=O)[O-])C[C@H]1NC(C)=O | 1.6 |
| C#C[C@@]1(O)CC[C@@H](C(=O)[N+](=O)[O-])C[C@H]1NC(C)=O | 0.0 |

**C5H12N2O (±1.5 kJ/mol)**

| isomer | relative enthalpy (kJ/mol) |
| --- | --- |
| CON1CC[C@@H](N)C1 | 174.9 |
| CC/C(CCN)=N\O | 116.9 |
| NCC[C@@H](N)[C@@H]1CO1 | 102.1 |
| CN(C)C/C=N/CO | 93.3 |
| OCCN1CCNC1 | 57.1 |
| CCC(=N)OCCN | 0.0 |